**Deprotonation enthalpies (calculated, isolated molecules, 298.15 K, from a machine-learned potential, ±1.9 kJ/mol)**

**OCC1C2C(C3CO3)C12**

{"ion_formed": "[O-]CC1C2C(C3CO3)C12", "atom": "O", "deprotonation_enthalpy_kj_per_mol": 1548}

**OCC1C2CC12**

{"ion_formed": "[O-]CC1C2CC12", "atom": "O", "deprotonation_enthalpy_kj_per_mol": 1563}